**Calculated electron affinities of radicals (gas phase, 298.15 K, machine-learned potential, ±2 kJ/mol)**

radical: anion; electron affinity (kJ/mol)
- NCC1C[C](C=O)C(=O)O1: NCC1C[C-](C=O)C(=O)O1; 284.5
- CC(C)C1=C(C(F)(F)F)c2cc(C(C)C3CCCC3)c(O)cc2[N]1: CC(C)c1[n-]c2cc(O)c(C(C)C3CCCC3)cc2c1C(F)(F)F; 281.0
- CC(C)c1[nH]c2cc([O])c(C(C)C3CCCC3)cc2c1C(F)(F)F: CC(C)c1[nH]c2cc([O-])c(C(C)C3CCCC3)cc2c1C(F)(F)F; 225.9
- [CH2]C(=O)NCCC(O)CS: [CH2-]C(=O)NCCC(O)CS; 182.9
- CC(=O)[N]CCC(O)CS: CC(=O)[N-]CCC(O)CS; 293.8
- CC(=O)NCCC([O])CS: CC(=O)NCCC([O-])CS; 304.7
- CC(=O)NCCC(O)C[S]: CC(=O)NCCC(O)C[S-]; 272.9
- [C]#Cc1cc(CO)cc(C(C)=O)c1: [C-]#Cc1cc(CO)cc(C(C)=O)c1; 339.4
- C#Cc1cc(C[O])cc(C(C)=O)c1: C#Cc1cc(C[O-])cc(C(C)=O)c1; 249.1
- C#Cc1cc(CO)cc(C([CH2])=O)c1: C#Cc1cc(CO)cc(C([CH2-])=O)c1; 225.6
- NC[N]S(=O)(=O)c1cccc(O)c1: NC[N-]S(=O)(=O)c1cccc(O)c1; 314.6
- NCNS(=O)(=O)c1cccc([O])c1: NCNS(=O)(=O)c1cccc([O-])c1; 290.0
- [C]#Cc1cc(C(C)(C)C)nc(C=O)n1: [C-]#Cc1cc(C(C)(C)C)nc(C=O)n1; 382.2
- [CH2]C(=O)NCNS(=O)(=O)CBr: [CH2-]C(=O)NCNS(=O)(=O)CBr; 226.9
- CC(=O)[N]CNS(=O)(=O)CBr: CC(=O)[N-]CNS(=O)(=O)CBr; 360.2
- CC(=O)NC[N]S(=O)(=O)CBr: CC(=O)NC[N-]S(=O)(=O)CBr; 364.4
- CC(=O)NCNS(=O)(=O)[CH]Br: CC(=O)NCNS(=O)(=O)[CH-]Br; 258.8
- O=C[CH]C=CC1CO1: O=C[CH-]C=CC1CO1; 201.4
- [CH2]C(=O)C1C=CC(CF)C=C1: [CH2-]C(=O)C1C=CC(CF)C=C1; 214.4
- CC(=O)[C]1C=CC(CF)C=C1: CC(=O)[C-]1C=CC(CF)C=C1; 168.9
- CN(C=C[NH])CCF: CN(C=C[NH-])CCF; 90.9
- [C]#Cc1cccc(S(=O)(=O)NCCN)c1: [C-]#Cc1cccc(S(=O)(=O)NCCN)c1; 355.6
- C#Cc1cccc(S(=O)(=O)[N]CCN)c1: C#Cc1cccc(S(=O)(=O)[N-]CCN)c1; 324.7